Geometry, computed (isolated molecules, Å, at the energy minimum)

**CC(=O)O[C@@H](O)[C@H](O)CC(C)C, C8H16O4**

Rotational constants (GHz): 2.205, 0.387, 0.367

28
C8H16O4
O 0.0658 1.8763 -1.4939
C -0.0968 0.4584 -1.2995
H 0.4025 -0.1162 -3.0410
C -0.1199 -1.2557 0.5166
O 0.7319 -0.2623 -2.1470
C -0.0790 -3.1112 2.1843
C -0.1418 3.8023 -2.8209
H -0.5187 4.1333 -3.7815
H 0.3458 -1.9579 -0.1794
H -0.2439 -1.0923 3.9849
C -0.2980 2.3187 -2.7060
H -0.1834 0.8889 0.7678
C 0.2406 -1.6403 1.9496
H -0.2061 0.2787 2.8862
O -0.6889 1.5869 -3.5875
C 0.3073 0.1540 0.1302
H -1.1485 -3.2958 2.0620
H -1.1485 0.2285 -1.4795
C -0.4829 -0.7711 2.9712
H 1.3155 -1.4919 2.0711
H 0.9121 4.0562 -2.7254
H 2.1304 -0.0717 -0.4489
H -1.5651 -0.8504 2.8434
H -0.6741 4.2943 -2.0104
H 0.4531 -3.7489 1.4783
O 1.6966 0.3531 0.2978
H 0.1983 -3.4169 3.1929
H -1.2041 -1.3469 0.3845

**CC(=O)O[C@@H](O)[C@@H](O)CC(F)(F)F, C6H9F3O4**

Rotational constants (GHz): 1.121, 0.516, 0.433

22
C6H9F3O4
F 2.0679 -2.7106 0.1021
H -2.1955 0.8026 -2.2496
H 0.0793 0.7192 2.7267
H 1.6603 -0.7413 1.7033
H -2.7010 2.0238 -1.0915
C -1.9466 1.7770 -1.8358
C -0.6060 1.7183 -1.1765
F 0.8504 -1.7478 -1.3906
C 0.6346 -0.5382 1.3798
H -0.0829 -2.5168 1.6404
C 0.0101 -1.8056 0.8223
H 1.4464 0.4085 -0.4032
O -0.1693 -0.1771 2.4805
H -0.9844 -1.5922 0.4380
H 1.2331 2.4398 0.4778
O 0.3350 2.4324 -1.4328
C 0.7999 -2.4779 -0.2643
H -1.9324 2.5280 -2.6169
C 0.7259 0.6100 0.3886
O -0.5610 0.7663 -0.2277
F 0.2585 -3.6554 -0.5897
O 1.0780 1.7368 1.1190